Relaxed molecules: computed positions (Å); atoms in the order of the SMILES, hydrogens last

**COC[C@@H]1O[C@@H]1CN**

atom x y z
C1 -2.591 -0.632 -0.169
O2 -1.305 -0.244 -0.604
C3 -0.334 -1.217 -0.272
C4 0.972 -0.781 -0.866
O5 2.150 -1.109 -0.120
C6 1.780 0.270 -0.250
C7 1.341 1.010 0.986
N8 0.462 2.137 0.702
H9 -2.899 -1.568 -0.645
H10 -2.613 -0.764 0.916
H11 -3.280 0.158 -0.450
H12 -0.240 -1.319 0.813
H13 -0.628 -2.193 -0.676
H14 1.071 -0.932 -1.935
H15 2.433 0.830 -0.914
H16 0.830 0.322 1.658
H17 2.218 1.374 1.521
H18 0.950 2.845 0.171
H19 -0.315 1.816 0.135

Bonds of each atom but hydrogen, with their lengths:
C1: O2 1.412, H9 1.094, H10 1.093, H11 1.085
O2: C1 1.412, C3 1.414
C3: O2 1.414, C4 1.500, H12 1.094, H13 1.096
C4: C3 1.500, O5 1.432, C6 1.462, H14 1.084
O5: C4 1.432, C6 1.434
C6: C4 1.462, O5 1.434, C7 1.506, H15 1.087
C7: C6 1.506, N8 1.457, H16 1.089, H17 1.090
N8: C7 1.457, H18 1.011, H19 1.014

**C=Cc1cc(S)n[nH]1**

atom x y z
C1 -0.330 -1.262 2.378
C2 -0.850 -0.396 1.504
C3 -0.245 0.003 0.246
C4 -0.707 0.884 -0.715
C5 0.286 0.878 -1.715
S6 0.264 1.805 -3.200
N7 1.289 0.062 -1.413
N8 0.941 -0.456 -0.216
H9 0.619 -1.755 2.212
H10 -0.849 -1.504 3.292
H11 -1.802 0.070 1.717
H12 -1.624 1.444 -0.690
H13 1.446 1.340 -3.620
H14 1.560 -1.113 0.220

Bonds of each atom but hydrogen, with their lengths:
C1: C2 1.336, H9 1.082, H10 1.079
C2: C1 1.336, C3 1.452, H11 1.081
C3: C2 1.452, C4 1.383, N8 1.353
C4: C3 1.383, C5 1.409, H12 1.075
C5: C4 1.409, S6 1.751, N7 1.328
S6: C5 1.751, H13 1.338
N7: C5 1.328, N8 1.350
N8: C3 1.353, N7 1.350, H14 1.002

**C=CCCSCc1ccccc1**

atom x y z
C1 2.706 0.676 3.248
C2 1.885 0.639 2.199
C3 1.786 -0.509 1.242
C4 0.399 -1.144 1.285
S5 0.165 -2.499 0.118
C6 0.213 -1.594 -1.456
C7 -0.764 -0.457 -1.522
C8 -0.314 0.859 -1.594
C9 -1.218 1.919 -1.636
C10 -2.583 1.669 -1.607
C11 -3.042 0.355 -1.533
C12 -2.139 -0.698 -1.486
H13 2.729 1.525 3.915
H14 3.378 -0.145 3.461
H15 1.221 1.476 2.015
H16 2.539 -1.263 1.474
H17 1.983 -0.153 0.229
H18 0.218 -1.583 2.266
H19 -0.376 -0.395 1.113
H20 1.225 -1.240 -1.651
H21 -0.021 -2.354 -2.203
H22 0.750 1.058 -1.622
H23 -0.853 2.935 -1.693
H24 -3.287 2.487 -1.643
H25 -4.104 0.154 -1.510
H26 -2.495 -1.718 -1.411

Bonds of each atom but hydrogen, with their lengths:
C1: C2 1.333, H13 1.080, H14 1.082
C2: C1 1.333, C3 1.498, H15 1.084
C3: C2 1.498, C4 1.526, H16 1.091, H17 1.092
C4: C3 1.526, S5 1.804, H18 1.090, H19 1.091
S5: C4 1.804, C6 1.816
C6: S5 1.816, C7 1.501, H20 1.090, H21 1.091
C7: C6 1.501, C8 1.393, C12 1.396
C8: C7 1.393, C9 1.394, H22 1.083
C9: C8 1.394, C10 1.388, H23 1.081
C10: C9 1.388, C11 1.394, H24 1.080
C11: C10 1.394, C12 1.388, H25 1.081
C12: C7 1.396, C11 1.388, H26 1.083

**COC(=O)CN(C)/C=C/CC#N**

atom x y z
C1 -1.575 -3.643 0.742
O2 -0.321 -2.951 0.796
C3 -0.421 -1.616 0.753
O4 -1.460 -1.015 0.678
C5 0.957 -0.978 0.820
N6 0.948 0.456 0.737
C7 0.394 1.170 1.866
C8 0.748 0.993 -0.521
C9 0.216 2.189 -0.801
C10 0.109 2.743 -2.197
C11 0.592 1.818 -3.222
N12 0.983 1.071 -4.012
H13 -1.330 -4.697 0.781
H14 -2.097 -3.402 -0.182
H15 -2.197 -3.359 1.586
H16 1.556 -1.390 0.008
H17 1.428 -1.295 1.750
H18 -0.696 1.246 1.813
H19 0.667 0.648 2.781
H20 0.821 2.171 1.904
H21 1.107 0.362 -1.326
H22 -0.177 2.826 -0.021
H23 -0.930 2.985 -2.434
H24 0.675 3.671 -2.298

Bonds of each atom but hydrogen, with their lengths:
C1: O2 1.433, H13 1.083, H14 1.088, H15 1.086
O2: C1 1.433, C3 1.339
C3: O2 1.339, O4 1.203, C5 1.520
O4: C3 1.203
C5: C3 1.520, N6 1.436, H16 1.090, H17 1.090
N6: C5 1.436, C7 1.446, C8 1.382
C7: N6 1.446, H18 1.094, H19 1.088, H20 1.089
C8: N6 1.382, C9 1.339, H21 1.084
C9: C8 1.339, C10 1.506, H22 1.081
C10: C9 1.506, C11 1.463, H23 1.093, H24 1.092
C11: C10 1.463, N12 1.155
N12: C11 1.155

**C=C[C@@H]1COC(=O)[C@@H]1C=O**

atom x y z
C1 -1.722 -0.554 -2.077
C2 -1.089 0.164 -1.150
C3 -0.338 -0.461 -0.019
C4 -0.830 -0.045 1.368
O5 0.260 -0.336 2.263
C6 1.425 -0.414 1.588
O7 2.479 -0.619 2.110
C8 1.159 -0.165 0.100
C9 1.595 1.265 -0.154
O10 0.844 2.208 -0.173
H11 -1.709 -1.636 -2.057
H12 -2.267 -0.079 -2.878
H13 -1.115 1.245 -1.186
H14 -0.435 -1.546 -0.097
H15 -1.044 1.021 1.415
H16 -1.690 -0.616 1.704
H17 1.794 -0.832 -0.480
H18 2.681 1.398 -0.278

Bonds of each atom but hydrogen, with their lengths:
C1: C2 1.332, H11 1.082, H12 1.079
C2: C1 1.332, C3 1.495, H13 1.082
C3: C2 1.495, C4 1.529, C8 1.531, H14 1.092
C4: C3 1.529, O5 1.440, H15 1.088, H16 1.086
O5: C4 1.440, C6 1.349
C6: O5 1.349, O7 1.194, C8 1.532
O7: C6 1.194
C8: C3 1.531, C6 1.532, C9 1.516, H17 1.088
C9: C8 1.516, O10 1.206, H18 1.101
O10: C9 1.206

**C#C/C=C(\c1ccncc1)C1CC1**

atom x y z
C1 2.809 0.661 -2.343
C2 1.706 0.248 -2.074
C3 0.398 -0.257 -1.828
C4 -0.288 -0.118 -0.677
C5 0.271 0.583 0.502
C6 1.530 0.272 1.011
C7 1.991 0.945 2.134
N8 1.302 1.897 2.770
C9 0.097 2.192 2.276
C10 -0.459 1.567 1.167
C11 -1.657 -0.673 -0.511
C12 -1.821 -2.031 0.124
C13 -2.155 -1.824 -1.328
H14 3.777 1.035 -2.564
H15 -0.077 -0.766 -2.656
H16 2.139 -0.488 0.545
H17 2.963 0.708 2.547
H18 -0.452 2.967 2.793
H19 -1.441 1.861 0.824
H20 -2.404 0.055 -0.217
H21 -0.916 -2.575 0.346
H22 -2.628 -2.171 0.826
H23 -1.490 -2.265 -2.054
H24 -3.196 -1.820 -1.615

Bonds of each atom but hydrogen, with their lengths:
C1: C2 1.208, H14 1.061
C2: C1 1.208, C3 1.424
C3: C2 1.424, C4 1.347, H15 1.082
C4: C3 1.347, C5 1.481, C11 1.487
C5: C4 1.481, C6 1.393, C10 1.394
C6: C5 1.393, C7 1.388, H16 1.080
C7: C6 1.388, N8 1.336, H17 1.082
N8: C7 1.336, C9 1.335
C9: N8 1.335, C10 1.389, H18 1.081
C10: C5 1.394, C9 1.389, H19 1.081
C11: C4 1.487, C12 1.508, C13 1.497, H20 1.084
C12: C11 1.508, C13 1.504, H21 1.079, H22 1.079
C13: C11 1.497, C12 1.504, H23 1.079, H24 1.080

**F/C=C/C=C\CF**

atom x y z
F1 3.078 -1.247 -1.110
C2 2.135 -1.196 -0.162
C3 1.045 -0.446 -0.306
C4 0.038 -0.392 0.738
C5 -1.116 0.291 0.698
C6 -1.608 1.113 -0.440
F7 -2.000 2.363 0.028
H8 2.365 -1.817 0.692
H9 0.933 0.126 -1.216
H10 0.250 -0.970 1.630
H11 -1.778 0.246 1.553
H12 -2.486 0.658 -0.900
H13 -0.851 1.272 -1.204

Bonds of each atom but hydrogen, with their lengths:
F1: C2 1.338
C2: F1 1.338, C3 1.331, H8 1.081
C3: C2 1.331, C4 1.452, H9 1.081
C4: C3 1.452, C5 1.342, H10 1.084
C5: C4 1.342, C6 1.488, H11 1.082
C6: C5 1.488, F7 1.391, H12 1.091, H13 1.087
F7: C6 1.391

**C[S@@](=O)C/N=C/C#N**

atom x y z
C1 0.115 2.012 0.520
S2 -0.739 0.673 1.355
O3 -1.881 0.291 0.492
C4 0.529 -0.633 1.080
N5 0.763 -0.763 -0.326
C6 -0.121 -1.430 -0.958
C7 -0.031 -1.529 -2.393
N8 0.005 -1.641 -3.544
H9 0.302 1.733 -0.513
H10 1.045 2.225 1.046
H11 -0.549 2.870 0.574
H12 1.433 -0.339 1.608
H13 0.086 -1.518 1.543
H14 -0.955 -1.948 -0.487

Bonds of each atom but hydrogen, with their lengths:
C1: S2 1.794, H9 1.086, H10 1.089, H11 1.086
S2: C1 1.794, O3 1.482, C4 1.841
O3: S2 1.482
C4: S2 1.841, N5 1.431, H12 1.087, H13 1.093
N5: C4 1.431, C6 1.275
C6: N5 1.275, C7 1.441, H14 1.089
C7: C6 1.441, N8 1.157
N8: C7 1.157